Computed geometry and vibrations (gas phase, Å, at the energy minimum)

CC/C=N\CC(F)(F)F, C5H8F3N

Harmonic vibrations (cm^-1): 14, 31, 94, 146, 214, 256, 265, 354, 397, 513, 542, 547, 582, 695, 800, 870, 882, 899, 987, 1015, 1038, 1103, 1168, 1171, 1188, 1288, 1311, 1331, 1342, 1412, 1421, 1428, 1465, 1500, 1509, 1516, 1722, 3042, 3045, 3055, 3096, 3101, 3108, 3127, 3130
Zero-point energy: 345 kJ/mol
Entropy at 298.15 K (vibrations below 60 cm^-1 counted as 60): 405.1 J/(mol K)
Rotational constants (GHz): 3.442, 0.744, 0.714

17
CC/C=N\CC(F)(F)F C5H8F3N
F -2.188 -0.902 -2.716
H -1.665 0.565 -0.691
C -1.048 -0.213 -2.545
C -0.804 0.016 -1.074
H 1.013 -1.551 1.443
F -0.068 -0.919 -3.111
H -0.780 0.219 1.455
N 0.431 0.755 -0.906
C 0.860 0.949 0.275
F -1.168 0.929 -3.220
H 1.800 1.493 0.350
H -0.778 -0.966 -0.599
H 0.652 -1.021 3.087
H 2.104 -0.444 2.270
C 0.269 0.485 1.574
H 0.315 1.311 2.285
C 1.056 -0.705 2.127

CC/C=N/CCC(C)=O, C7H13NO

Harmonic vibrations (cm^-1): 38, 48, 68, 123, 140, 174, 192, 248, 278, 348, 402, 466, 472, 607, 625, 748, 772, 834, 907, 926, 958, 963, 1022, 1041, 1099, 1109, 1121, 1138, 1200, 1239, 1266, 1292, 1375, 1382, 1387, 1401, 1414, 1425, 1449, 1473, 1476, 1486, 1496, 1498, 1508, 1728, 1774, 3012, 3017, 3032, 3033, 3042, 3052, 3054, 3084, 3090, 3113, 3129, 3134, 3163
Zero-point energy: 503 kJ/mol
Entropy at 298.15 K (vibrations below 60 cm^-1 counted as 60): 432.2 J/(mol K)
Rotational constants (GHz): 2.670, 0.828, 0.774

22
CC/C=N/CCC(C)=O C7H13NO
H 2.775 0.687 -1.130
H -2.842 -2.176 -0.264
H 1.309 1.616 -0.877
H 3.104 2.175 1.134
O 1.781 -0.681 1.281
H 1.430 2.287 1.648
H 2.571 1.320 2.610
C 0.957 -0.448 -1.387
H 1.015 -0.311 -2.467
C -0.934 -1.293 -0.341
C -3.126 -0.034 -0.193
C -2.348 -1.292 0.147
H -4.146 -0.103 0.181
H -0.334 -2.177 -0.101
N -0.437 -0.325 -0.993
C 1.929 0.413 0.782
H 1.371 -1.430 -1.135
H -2.323 -1.453 1.229
C 2.292 1.621 1.605
C 1.767 0.640 -0.707
H -3.158 0.122 -1.269
H -2.654 0.843 0.246

CC/C=N\CCC(C)=O, C7H13NO

Harmonic vibrations (cm^-1): 38, 60, 73, 91, 138, 192, 230, 255, 324, 347, 403, 473, 527, 572, 643, 757, 780, 817, 878, 926, 950, 962, 1029, 1037, 1069, 1102, 1111, 1170, 1202, 1238, 1266, 1294, 1338, 1375, 1389, 1408, 1413, 1429, 1450, 1472, 1474, 1486, 1505, 1507, 1518, 1719, 1771, 3032, 3033, 3041, 3042, 3052, 3066, 3087, 3099, 3112, 3113, 3132, 3145, 3164
Zero-point energy: 504 kJ/mol
Entropy at 298.15 K (vibrations below 60 cm^-1 counted as 60): 429.4 J/(mol K)
Rotational constants (GHz): 2.352, 1.084, 0.849

22
CC/C=N\CCC(C)=O C7H13NO
C -2.108 -0.550 -0.663
C -0.478 0.916 1.402
H 3.461 -0.913 -0.267
H -0.614 -1.530 -1.874
C -1.516 0.830 -0.730
H -0.900 -0.072 1.589
C 3.080 -0.019 0.217
H 1.343 0.595 2.521
N -0.827 1.488 0.112
H -3.196 -0.440 -0.652
H -1.818 -1.071 0.244
H 1.473 1.821 1.270
H -1.952 -0.848 -2.807
C 1.634 -0.203 0.592
C 1.036 0.848 1.502
O 0.983 -1.145 0.193
H -2.184 -2.334 -1.890
H 3.677 0.222 1.096
H -0.851 1.597 2.167
C -1.690 -1.365 -1.884
H 3.156 0.828 -0.467
H -1.708 1.347 -1.672